# Conformers, calculated (gas phase, atoms numbered as in the SMILES, hydrogens last, ±0.1 kcal/mol)

## C[Si](C)(C)N1CCCN([C@@H](O)c2cc(F)cnn2)C1

| conformer | shape | energy above the lowest (kcal/mol) |
| --- | --- | --- |
| 1 | C1-Si2-N5-C6 164°; C8-N9-C10-O11 -56°; N9-C10-O11-H36 135°; N9-C10-C12-C13 43°; Si2 on N5 axial; C10 on N9 axial; hydrogen bond O11-H···N18 1.95 Å | 0.00 |
| 2 | C1-Si2-N5-C6 -26°; C8-N9-C10-O11 -57°; N9-C10-O11-H36 129°; N9-C10-C12-C13 46°; Si2 on N5 equatorial; C10 on N9 equatorial; hydrogen bond O11-H···N18 1.97 Å | 0.31 |
| 3 | C1-Si2-N5-C6 79°; C8-N9-C10-O11 -57°; N9-C10-O11-H36 127°; N9-C10-C12-C13 48°; Si2 on N5 equatorial; C10 on N9 equatorial; hydrogen bond O11-H···N18 1.97 Å | 0.31 |
| 4 | C1-Si2-N5-C6 -74°; C8-N9-C10-O11 -62°; N9-C10-O11-H36 -38°; N9-C10-C12-C13 -111°; Si2 on N5 equatorial; C10 on N9 axial | 1.31 |
| 5 | C1-Si2-N5-C6 -65°; C8-N9-C10-O11 66°; N9-C10-O11-H36 68°; N9-C10-C12-C13 107°; Si2 on N5 equatorial; C10 on N9 axial | 3.32 |

## COP(=O)(CCCS(C)(=O)=O)OC

| conformer | shape | energy above the lowest (kcal/mol) |
| --- | --- | --- |
| 1 | C1-O2-P3-O4 -49°; O2-P3-C5-C6 -39°; P3-C5-C6-C7 -60°; C5-C6-C7-S8 -70°; C6-C7-S8-C9 -68° | 0.00 |
| 2 | C1-O2-P3-O4 49°; O2-P3-C5-C6 -79°; P3-C5-C6-C7 -76°; C5-C6-C7-S8 175°; C6-C7-S8-C9 -74° | 0.11 |
| 3 | C1-O2-P3-O4 20°; O2-P3-C5-C6 65°; P3-C5-C6-C7 63°; C5-C6-C7-S8 66°; C6-C7-S8-C9 -98° | 0.11 |
| 4 | C1-O2-P3-O4 -50°; O2-P3-C5-C6 94°; P3-C5-C6-C7 -64°; C5-C6-C7-S8 -179°; C6-C7-S8-C9 -69° | 0.38 |
| 5 | C1-O2-P3-O4 -10°; O2-P3-C5-C6 81°; P3-C5-C6-C7 79°; C5-C6-C7-S8 -169°; C6-C7-S8-C9 75° | 0.65 |

## NS(=O)(=O)[C@@]1(B(O)O)C[C@H](NS(=O)(=O)c2ccoc2)O[C@@H]1F

| conformer | shape | energy above the lowest (kcal/mol) |
| --- | --- | --- |
| 1 | H23-N1-S2-O3 23°; N1-S2-C5-B6 -161°; S2-C5-B6-O7 34°; C5-B6-O7-H25 -6°; C5-B6-O8-H26 -177°; hydrogen bond O7-H···O4 1.86 Å | 0.00 |
| 2 | H23-N1-S2-O3 23°; N1-S2-C5-B6 -176°; S2-C5-B6-O7 137°; C5-B6-O7-H25 178°; C5-B6-O8-H26 7°; hydrogen bond O8-H···O3 2.07 Å | 0.22 |
| 3 | H23-N1-S2-O3 -141°; N1-S2-C5-B6 -37°; S2-C5-B6-O7 130°; C5-B6-O7-H25 178°; C5-B6-O8-H26 -177° | 3.03 |
| 4 | H23-N1-S2-O3 12°; N1-S2-C5-B6 -162°; S2-C5-B6-O7 119°; C5-B6-O7-H25 180°; C5-B6-O8-H26 179° | 5.29 |
| 5 | H23-N1-S2-O3 -149°; N1-S2-C5-B6 -51°; S2-C5-B6-O7 159°; C5-B6-O7-H25 178°; C5-B6-O8-H26 -178°; hydrogen bond N11-H···O7 2.14 Å | 5.49 |

## CC(=O)OOC(=O)CCC(=O)O

| conformer | shape | energy above the lowest (kcal/mol) |
| --- | --- | --- |
| 1 | C1-C2-O4-O5 178°; C2-O4-O5-C6 79°; O4-O5-C6-O7 2°; O5-C6-C8-C9 -165°; C6-C8-C9-C10 68° | 0.00 |
| 2 | C1-C2-O4-O5 177°; C2-O4-O5-C6 80°; O4-O5-C6-O7 2°; O5-C6-C8-C9 -162°; C6-C8-C9-C10 67° | 0.02 |
| 3 | C1-C2-O4-O5 -179°; C2-O4-O5-C6 79°; O4-O5-C6-O7 1°; O5-C6-C8-C9 -178°; C6-C8-C9-C10 179° | 0.77 |
| 4 | C1-C2-O4-O5 177°; C2-O4-O5-C6 -79°; O4-O5-C6-O7 0°; O5-C6-C8-C9 -176°; C6-C8-C9-C10 -177° | 0.77 |
| 5 | C1-C2-O4-O5 177°; C2-O4-O5-C6 -78°; O4-O5-C6-O7 -1°; O5-C6-C8-C9 169°; C6-C8-C9-C10 -62° | 1.47 |

## CONc1nnc(O)c(OC)n1

| conformer | shape | energy above the lowest (kcal/mol) |
| --- | --- | --- |
| 1 | C1-O2-N3-C4 -112°; O2-N3-C4-N5 -138°; N6-C7-O8-H17 0°; C7-C9-O10-C11 -180° | 0.00 |
| 2 | C1-O2-N3-C4 101°; O2-N3-C4-N5 -31°; N6-C7-O8-H17 0°; C7-C9-O10-C11 -180° | 0.67 |
| 3 | C1-O2-N3-C4 112°; O2-N3-C4-N5 138°; N6-C7-O8-H17 -180°; C7-C9-O10-C11 -180° | 1.85 |
| 4 | C1-O2-N3-C4 -101°; O2-N3-C4-N5 32°; N6-C7-O8-H17 180°; C7-C9-O10-C11 179° | 2.67 |
| 5 | C1-O2-N3-C4 109°; O2-N3-C4-N5 140°; N6-C7-O8-H17 1°; C7-C9-O10-C11 -20° | 6.45 |

## O=C1N[C@@H]([N+](=O)[O-])[C@@H]1CF

| conformer | shape | energy above the lowest (kcal/mol) |
| --- | --- | --- |
| 1 | N3-C4-N5-O6 -11°; C4-C8-C9-F10 -45° | 0.00 |
| 2 | N3-C4-N5-O6 -160°; C4-C8-C9-F10 74° | 1.38 |
| 3 | N3-C4-N5-O6 -178°; C4-C8-C9-F10 -173° | 3.07 |